## Bond lengths and angles, calculated (isolated molecules, atoms numbered as in the SMILES, hydrogens last)

### C#CC/C(O)=C\C(=O)CC(=C)C

bond: length (Å)
C1#C2: 1.206
C2-C3: 1.460
C3-C4: 1.514
C4-O5: 1.343
C4=C6: 1.348
C6-C7: 1.458
C7=O8: 1.223
C7-C9: 1.522
C9-C10: 1.506
C10=C11: 1.334
C10-C12: 1.499

angle: value (degrees)
C1-C2-C3: 176.1
C2-C3-C4: 112.2
C3-C4-O5: 117.4
C3-C4-C6: 124.1
O5-C4-C6: 118.4
C4-C6-C7: 123.7
C6-C7-O8: 123.9
C6-C7-C9: 115.5
O8-C7-C9: 120.6
C7-C9-C10: 111.8
C9-C10-C11: 121.7
C9-C10-C12: 115.8
C11-C10-C12: 122.5

### C=CCC[C@H](C)OC(=O)CC(C)=O

bond: length (Å)
C1=C2: 1.333
C2-C3: 1.498
C3-C4: 1.531
C4-C5: 1.514
C5-C6: 1.512
C5-O7: 1.452
O7-C8: 1.337
C8=O9: 1.203
C8-C10: 1.505
C10-C11: 1.520
C11-C12: 1.504
C11=O13: 1.209

angle: value (degrees)
C1-C2-C3: 124.2
C2-C3-C4: 112.2
C3-C4-C5: 113.1
C4-C5-C6: 113.3
C4-C5-O7: 105.7
C6-C5-O7: 109.1
C5-O7-C8: 116.4
O7-C8-O9: 125.2
O7-C8-C10: 110.5
O9-C8-C10: 124.3
C8-C10-C11: 111.4
C10-C11-C12: 115.7
C10-C11-O13: 121.8
C12-C11-O13: 122.5